Isomers, computed (isolated molecules, 298.15 K)

**C9H9Br (±1.9 kJ/mol)**

| isomer | relative enthalpy (kJ/mol) |
| --- | --- |
| Brc1ccc(C2CC2)cc1 | 0 |
| Brc1ccccc1C1CC1 | 1 |

**C10H14O2 (±0.9 kJ/mol)**

| isomer | relative enthalpy (kJ/mol) |
| --- | --- |
| C=CC[C@@H](C=C)OC/C=C/C=O | 0 |
| C=CC[C@@H](C=C)OC/C=C\C=O | 10 |